## Calculated geometry (gas phase, Å, at the energy minimum)

### C=C[C@@H]1CC[C@@H](N[C@H]2C[C@@H](C#N)CCC[C@H]2C(C)(C)C)[C@H](F)N1, C19H32FN3

Rotational constants (GHz): 0.345, 0.154, 0.127

55
C19H32FN3
C 0.1086 3.4275 2.8170
C 0.9454 3.0508 0.5284
H 0.1137 3.5754 0.0521
H 1.4669 1.1502 3.3583
H -2.1943 -1.1593 1.9878
H -1.2593 1.2215 3.6017
H -0.3901 -1.2613 -1.5735
H -3.2301 1.9007 0.2494
H 1.8328 -2.0466 -5.3767
H 0.3043 -3.0617 -0.0303
H 1.3731 2.3589 -0.1956
N -5.4752 0.1190 -0.9722
H 1.7074 3.7926 0.7722
C 0.5127 -1.1398 -0.9619
H -3.7481 1.4272 2.4256
N 0.2830 -0.3851 0.2634
H 3.3466 -2.3654 -2.0974
C 2.4457 -2.9145 -5.1802
C -1.1305 0.5774 2.7308
H -2.1859 -0.9379 -0.0509
H 2.7483 -3.5191 -6.0224
H -0.2146 3.0090 3.7694
C -2.4051 -0.2494 2.5517
C 2.8056 -3.2454 -3.9417
C 1.6865 1.5643 2.3739
H -2.7419 -0.5869 3.5333
N 1.8185 -1.2125 -3.0127
H -0.6956 4.0552 2.4279
H 0.9666 4.0704 3.0178
C 0.4958 2.3412 1.8067
C 1.5334 -0.4361 -1.8376
F 1.0310 0.7787 -2.2807
H -0.3048 -0.0940 2.9743
C 1.0565 -2.5193 -0.6072
C -3.5572 0.4971 1.8874
C -0.7303 0.6711 0.2069
C 1.4459 -3.3026 -1.8519
C -3.3384 0.8228 0.3787
H 2.4196 -0.1904 -1.2356
H 2.5343 2.2421 2.4894
H 0.0331 -1.0360 0.9984
H -4.4596 -0.1054 1.9834
H 1.9284 -2.3891 0.0415
H 3.4047 -4.1339 -3.7762
C -0.7606 1.4559 1.5313
H 1.8935 -4.2584 -1.5775
H -0.4113 1.3658 -0.5644
H 1.9757 0.7528 1.7104
H 0.5649 -3.5071 -2.4629
C 2.4301 -2.4985 -2.6980
H -1.5688 2.1859 1.4125
H 2.4359 -0.6758 -3.6111
C -2.1180 0.1331 -0.2495
C -4.5352 0.4448 -0.3815
H -2.1935 0.2402 -1.3320

### NC(=O)CS(=O)(=O)NCC(F)(F)F, C4H7F3N2O3S

Rotational constants (GHz): 1.076, 0.521, 0.420

20
C4H7F3N2O3S
H 0.7286 1.2490 -0.6515
H -1.1351 0.4028 3.6163
C 0.0780 0.5267 1.9582
H -1.8230 -0.5208 1.6597
F 1.8392 -1.8938 -2.8087
F 0.9362 -1.9767 -0.8518
S -1.3541 0.5580 -0.3407
N -0.2384 0.6730 3.2624
H -0.4130 -1.2504 0.8579
H -0.4438 -0.6439 -2.6225
O -2.1894 -0.3071 -1.1080
O 1.0844 1.0021 1.4637
H 0.3428 1.2749 3.8182
C 1.4391 -1.1478 -1.7773
C 0.4269 -0.1218 -2.2358
N 0.0078 0.7886 -1.1970
C -0.8870 -0.3153 1.1434
O -1.8059 1.8327 0.1047
H 0.8882 0.4404 -3.0460
F 2.5185 -0.5705 -1.2452

### COc1c(NN)ccc([C@@H](C#N)[C@@H](O)OC)c1NO, C11H16N4O4

Rotational constants (GHz): 0.547, 0.264, 0.242

35
C11H16N4O4
H 2.3978 -0.0333 1.5605
H -2.3789 -2.1575 1.4505
C 2.1961 -2.2883 -2.5258
C 0.4647 -0.5902 0.8481
H 1.4944 -3.6438 -0.4805
H -1.9531 1.3413 -2.1052
C -1.0024 1.2708 0.3579
C -2.1799 2.1780 -1.4417
H -2.4563 -0.4974 -0.5696
H 2.7555 -3.2205 -2.4075
O -0.2203 -2.9417 -1.2094
C 1.4298 0.3259 1.2387
O -2.6511 -1.2729 1.1739
C 0.8250 -2.0650 0.8404
H -0.8908 -2.2993 -0.9037
H 1.3328 -2.4687 -3.1645
H 0.6504 4.0475 2.3721
O 1.7966 -1.7810 -1.2638
H -3.1676 2.5681 -1.6659
H 1.8023 -2.1525 1.3163
C 0.9798 -2.6802 -0.5705
N 0.4029 4.4633 1.4791
H 1.2591 4.6865 0.9910
N -1.8144 -1.0033 0.0299
H -1.4300 2.9568 -1.5770
N -0.8693 -3.5033 2.2304
H 2.8383 -1.5374 -2.9749
O -2.2188 1.7392 -0.0788
H 1.9720 2.3770 1.5328
C -0.0277 2.1909 0.7744
C 1.1948 1.6973 1.2165
N -0.3308 3.5481 0.6969
C -0.7760 -0.0977 0.4213
H -1.3198 3.7237 0.7827
C -0.1054 -2.8801 1.6253

### C#C[C@@H]1CC[C@@H](COC)C1, C9H14O

Rotational constants (GHz): 2.388, 0.761, 0.672

24
C9H14O
C 0.2725 -0.6748 1.7206
C 0.7292 2.2919 -3.3957
O 0.6914 -1.6044 0.7435
C -0.3848 0.5027 1.0309
H -2.1290 0.2707 -1.8837
H 0.4935 2.2450 0.0583
H 1.6288 -3.3796 0.5181
C 1.3302 -2.7160 1.3245
H 2.2179 -2.4110 1.8873
H -1.8785 1.8081 -1.0548
C -0.0434 0.7372 -1.3746
H -1.6699 -0.9900 0.1310
H 0.6557 -3.2506 2.0006
H 0.2532 -0.2956 -1.5697
C -1.5523 0.7673 -1.1055
H -0.4311 -1.1554 2.4135
H -0.6290 1.2269 1.8096
H 1.5789 0.8549 0.0925
C 0.3846 1.5770 -2.4870
H -2.5715 0.3706 0.7933
H 1.0378 2.9125 -4.1992
C 0.5392 1.1583 -0.0179
H 1.1397 -0.3383 2.3033
C -1.6634 0.0927 0.2610